Conformers, calculated (isolated molecules, atoms numbered as in the SMILES, hydrogens last, ±0.4 kJ/mol)

CC(C)[C@@H]1C[C@H]([N+](=O)[O-])CO1

| conformer | shape | energy above the lowest (kJ/mol) |
| --- | --- | --- |
| 1 | C1-C2-C4-C5 177°; C5-C6-N7-O8 128° | 0.00 |
| 2 | C1-C2-C4-C5 64°; C5-C6-N7-O8 130° | 1.25 |
| 3 | C1-C2-C4-C5 -170°; C5-C6-N7-O8 -49° | 1.40 |

CC(C)[C@@H]1CO[C@@H](Br)C1

| conformer | shape | energy above the lowest (kJ/mol) |
| --- | --- | --- |
| 1 | C1-C2-C4-C5 175° | 0.00 |
| 2 | C1-C2-C4-C5 61° | 5.37 |
| 3 | C1-C2-C4-C5 -72° | 6.44 |
| 4 | C1-C2-C4-C5 56° | 6.45 |

CC(C)[C@@H]1CO[C@@H](C#N)C1

| conformer | shape | energy above the lowest (kJ/mol) |
| --- | --- | --- |
| 1 | C1-C2-C4-C5 -61° | 0.00 |
| 2 | C1-C2-C4-C5 -177° | 4.47 |
| 3 | C1-C2-C4-C5 52° | 5.08 |
| 4 | C1-C2-C4-C5 65° | 6.82 |

CC(C)[C@@H]1CO[C@H](C#N)C1

| conformer | shape | energy above the lowest (kJ/mol) |
| --- | --- | --- |
| 1 | C1-C2-C4-C5 -180° | 0.00 |
| 2 | C1-C2-C4-C5 -171° | 4.68 |
| 3 | C1-C2-C4-C5 61° | 4.99 |

CC(C)[C@@H]1CO[C@@H](C(F)(F)F)C1

| conformer | shape | energy above the lowest (kJ/mol) |
| --- | --- | --- |
| 1 | C1-C2-C4-C5 -60°; O6-C7-C8-F9 65° | 0.00 |
| 2 | C1-C2-C4-C5 62°; O6-C7-C8-F9 179° | 4.33 |
| 3 | C1-C2-C4-C5 -70°; O6-C7-C8-F9 180° | 4.62 |
| 4 | C1-C2-C4-C5 169°; O6-C7-C8-F9 179° | 5.84 |
| 5 | C1-C2-C4-C5 62°; O6-C7-C8-F9 -56° | 7.34 |

CC(C)[C@@H]1CO[C@@H](C(N)=O)C1

| conformer | shape | energy above the lowest (kJ/mol) |
| --- | --- | --- |
| 1 | C1-C2-C4-C5 177°; O6-C7-C8-N9 -4°; C7-C8-N9-H23 -6° | 0.00 |
| 2 | C1-C2-C4-C5 64°; O6-C7-C8-N9 -7°; C7-C8-N9-H23 -174° | 7.46 |
| 3 | C1-C2-C4-C5 54°; O6-C7-C8-N9 -9°; C7-C8-N9-H23 -4° | 7.88 |